Conformers, computed (gas phase, atoms numbered as in the SMILES, hydrogens last, ±0.1 kcal/mol):

N#C[C@H]1[C@H](CCO)CCC[C@H]1CF:

conformer	shape	relative energy (kcal/mol)
1	C3-C4-C5-C6 65°; C4-C5-C6-O7 171°; C5-C6-O7-H20 68°; C10-C11-C12-F13 -176°; C2 on C3 axial; C5 on C4 axial; C12 on C11 equatorial	0.00
2	C3-C4-C5-C6 175°; C4-C5-C6-O7 83°; C5-C6-O7-H20 180°; C10-C11-C12-F13 56°; C2 on C3 axial; C5 on C4 axial; C12 on C11 equatorial	2.72
3	C3-C4-C5-C6 -51°; C4-C5-C6-O7 76°; C5-C6-O7-H20 174°; C10-C11-C12-F13 -64°; C2 on C3 axial; C5 on C4 axial; C12 on C11 equatorial	3.13
4	C3-C4-C5-C6 65°; C4-C5-C6-O7 170°; C5-C6-O7-H20 64°; C10-C11-C12-F13 56°; C2 on C3 axial; C5 on C4 axial; C12 on C11 equatorial	3.33
5	C3-C4-C5-C6 58°; C4-C5-C6-O7 -78°; C5-C6-O7-H20 150°; C10-C11-C12-F13 -66°	3.47

NS(=O)(=O)[C@]12CCC[C@@H]1[C@H]1CCCCC[C@]12CNC1CC1:

conformer	shape	relative energy (kcal/mol)
1	H22-N1-S2-O3 4°; N1-S2-C5-C6 -71°; C15-C16-C17-N18 -121°; C16-C17-N18-C19 169°; C17-N18-C19-C20 -158°; hydrogen bond N18-H···O4 2.24 Å	0.00
2	H22-N1-S2-O3 3°; N1-S2-C5-C6 34°; C15-C16-C17-N18 -69°; C16-C17-N18-C19 172°; C17-N18-C19-C20 -89°	0.59
3	H22-N1-S2-O3 3°; N1-S2-C5-C6 154°; C15-C16-C17-N18 58°; C16-C17-N18-C19 -83°; C17-N18-C19-C20 -144°; hydrogen bond N18-H···O3 2.10 Å	0.71
4	H22-N1-S2-O3 15°; N1-S2-C5-C6 -82°; C15-C16-C17-N18 -71°; C16-C17-N18-C19 177°; C17-N18-C19-C20 141°	1.25
5	H22-N1-S2-O3 6°; N1-S2-C5-C6 -71°; C15-C16-C17-N18 -115°; C16-C17-N18-C19 179°; C17-N18-C19-C20 75°	1.33

NS(=O)(=O)[C@]12CCC[C@@H]1[C@H]1CCCCC[C@@]12CNC1CC1:

conformer	shape	relative energy (kcal/mol)
1	H22-N1-S2-O3 -105°; N1-S2-C5-C6 -83°; C15-C16-C17-N18 -57°; C16-C17-N18-C19 -177°; C17-N18-C19-C20 -155°	0.00
2	H22-N1-S2-O3 57°; N1-S2-C5-C6 -84°; C15-C16-C17-N18 -60°; C16-C17-N18-C19 177°; C17-N18-C19-C20 -157°	0.74
3	H22-N1-S2-O3 0°; N1-S2-C5-C6 33°; C15-C16-C17-N18 -65°; C16-C17-N18-C19 177°; C17-N18-C19-C20 156°	2.11
4	H22-N1-S2-O3 22°; N1-S2-C5-C6 -85°; C15-C16-C17-N18 -44°; C16-C17-N18-C19 -92°; C17-N18-C19-C20 96°	2.48

O/N=C\c1ccccc1/N=N/[C@H]1CCc2cnncc21:

conformer	shape	relative energy (kcal/mol)
1	H21-O1-N2-C3 177°; N2-C3-C4-C5 25°; C8-C9-N10-N11 -19°; N10-N11-C12-C13 131°	0.00
2	H21-O1-N2-C3 176°; N2-C3-C4-C5 -118°; C8-C9-N10-N11 23°; N10-N11-C12-C13 133°	0.95
3	H21-O1-N2-C3 -177°; N2-C3-C4-C5 -33°; C8-C9-N10-N11 -17°; N10-N11-C12-C13 -44°	1.33

C=C[C@H](C=O)C1CC1:

conformer	shape	relative energy (kcal/mol)
1	C1-C2-C3-C4 -107°; C2-C3-C4-O5 -114°; C2-C3-C6-C7 -80°	0.00
2	C1-C2-C3-C4 137°; C2-C3-C4-O5 7°; C2-C3-C6-C7 -155°	0.06
3	C1-C2-C3-C4 -19°; C2-C3-C4-O5 116°; C2-C3-C6-C7 -86°	0.38
4	C1-C2-C3-C4 -114°; C2-C3-C4-O5 -126°; C2-C3-C6-C7 29°	0.80
5	C1-C2-C3-C4 106°; C2-C3-C4-O5 130°; C2-C3-C6-C7 164°	1.58

NS(=O)(=O)c1coc(COc2cncc3cn[nH]c23)n1:

conformer	shape	relative energy (kcal/mol)
1	H21-N1-S2-O3 -177°; N1-S2-C5-C6 -108°; O7-C8-C9-O10 157°; C8-C9-O10-C11 -72°; C9-O10-C11-C12 -78°; hydrogen bond N18-H···N20 2.18 Å	0.00
2	H21-N1-S2-O3 45°; N1-S2-C5-C6 128°; O7-C8-C9-O10 -83°; C8-C9-O10-C11 -113°; C9-O10-C11-C12 -133°; hydrogen bond N18-H···N20 1.93 Å	1.54
3	H21-N1-S2-O3 -136°; N1-S2-C5-C6 -124°; O7-C8-C9-O10 -114°; C8-C9-O10-C11 -119°; C9-O10-C11-C12 -117°; hydrogen bond N18-H···N20 1.99 Å	2.06
4	H21-N1-S2-O3 -46°; N1-S2-C5-C6 -126°; O7-C8-C9-O10 -67°; C8-C9-O10-C11 177°; C9-O10-C11-C12 3°	2.70
5	H21-N1-S2-O3 -134°; N1-S2-C5-C6 -122°; O7-C8-C9-O10 -107°; C8-C9-O10-C11 66°; C9-O10-C11-C12 89°	3.08